Bond dissociation enthalpy by substituent, computed (gas phase, 298.15 K, ±2 kJ/mol)

substituent: molecule, product, bond dissociation enthalpy (kJ/mol)
- cyanomethyl: COC(CCC#N)(OC)C1CC1, [CH3] + COC([O])(CCC#N)C1CC1, 351
- vinyl: C=CCC(OC)(OC)C1CC1, C=CCC([O])(OC)C1CC1 + [CH3], 348
- H: COC(C)(OC)C1CC1, [CH3] + COC(C)([O])C1CC1, 352
- chloro: COC(CCl)(OC)C1CC1, [CH3] + COC([O])(CCl)C1CC1, 356
- hydroxy: COC(CO)(OC)C1CC1, [CH3] + COC([O])(CO)C1CC1, 343
- 4-fluorophenyl: COC(Cc1ccc(F)cc1)(OC)C1CC1, [CH3] + COC([O])(Cc1ccc(F)cc1)C1CC1, 350

- vinyl: C=Cc1cccc(C(=O)OCC=O)c1, C=Cc1c[c]ccc1 + O=[C]OCC=O, 457
- acetyl: CC(=O)c1cccc(C(=O)OCC=O)c1, CC(=O)c1c[c]ccc1 + O=[C]OCC=O, 457
- isopropyl: CC(C)c1cccc(C(=O)OCC=O)c1, CC(C)c1c[c]ccc1 + O=[C]OCC=O, 458
- methylsulfonyl: CS(=O)(=O)c1cccc(C(=O)OCC=O)c1, CS(=O)(=O)c1c[c]ccc1 + O=[C]OCC=O, 457
- methyl: Cc1cccc(C(=O)OCC=O)c1, Cc1c[c]ccc1 + O=[C]OCC=O, 457
- amino: Nc1cccc(C(=O)OCC=O)c1, Nc1c[c]ccc1 + O=[C]OCC=O, 458
- cyclopropyl: O=CCOC(=O)c1cccc(C2CC2)c1, O=[C]OCC=O + [c]1cccc(C2CC2)c1, 458
- acetoxy: CC(=O)Oc1cccc(C(=O)OCC=O)c1, CC(=O)Oc1c[c]ccc1 + O=[C]OCC=O, 457
- cyano: N#Cc1cccc(C(=O)OCC=O)c1, N#Cc1c[c]ccc1 + O=[C]OCC=O, 456
- formyl: O=CCOC(=O)c1cccc(C=O)c1, O=[C]OCC=O + O=Cc1c[c]ccc1, 456
- methoxycarbonyl: COC(=O)c1cccc(C(=O)OCC=O)c1, COC(=O)c1c[c]ccc1 + O=[C]OCC=O, 457
- ethynyl: C#Cc1cccc(C(=O)OCC=O)c1, C#Cc1c[c]ccc1 + O=[C]OCC=O, 456
- carboxy: O=CCOC(=O)c1cccc(C(=O)O)c1, O=[C]OCC=O + O=C(O)c1c[c]ccc1, 457
- phenyl: O=CCOC(=O)c1cccc(-c2ccccc2)c1, O=[C]OCC=O + [c]1cccc(-c2ccccc2)c1, 458
- methoxy: COc1cccc(C(=O)OCC=O)c1, COc1c[c]ccc1 + O=[C]OCC=O, 458
- fluoro: O=CCOC(=O)c1cccc(F)c1, O=[C]OCC=O + Fc1c[c]ccc1, 455
- chloro: O=CCOC(=O)c1cccc(Cl)c1, O=[C]OCC=O + Clc1c[c]ccc1, 455
- methylthio: CSc1cccc(C(=O)OCC=O)c1, CSc1c[c]ccc1 + O=[C]OCC=O, 457
- ethyl: CCc1cccc(C(=O)OCC=O)c1, CCc1c[c]ccc1 + O=[C]OCC=O, 458
- bromo: O=CCOC(=O)c1cccc(Br)c1, O=[C]OCC=O + Brc1c[c]ccc1, 455
- acetamido: CC(=O)Nc1cccc(C(=O)OCC=O)c1, CC(=O)Nc1c[c]ccc1 + O=[C]OCC=O, 458
- hydroxymethyl: O=CCOC(=O)c1cccc(CO)c1, O=[C]OCC=O + OCc1c[c]ccc1, 457
- aminomethyl: NCc1cccc(C(=O)OCC=O)c1, NCc1c[c]ccc1 + O=[C]OCC=O, 458
- tert-butyl: CC(C)(C)c1cccc(C(=O)OCC=O)c1, CC(C)(C)c1c[c]ccc1 + O=[C]OCC=O, 459
- H: O=CCOC(=O)c1ccccc1, O=[C]OCC=O + [c]1ccccc1, 457
- mercapto: O=CCOC(=O)c1cccc(S)c1, O=[C]OCC=O + Sc1c[c]ccc1, 456
- dimethylamino: CN(C)c1cccc(C(=O)OCC=O)c1, CN(C)c1c[c]ccc1 + O=[C]OCC=O, 459
- carbamoyl: NC(=O)c1cccc(C(=O)OCC=O)c1, NC(=O)c1c[c]ccc1 + O=[C]OCC=O, 459
- trifluoromethyl: O=CCOC(=O)c1cccc(C(F)(F)F)c1, O=[C]OCC=O + FC(F)(F)c1c[c]ccc1, 457
- nitro: O=CCOC(=O)c1cccc([N+](=O)[O-])c1, O=[C]OCC=O + O=[N+]([O-])c1c[c]ccc1, 456
- hydroxy: O=CCOC(=O)c1cccc(O)c1, O=[C]OCC=O + Oc1c[c]ccc1, 458